**Computed enthalpies of isomers (isolated molecules, 298.15 K)**

C8H9N3O (±0.2 kcal/mol):

| isomer | enthalpy above the lowest of these (kcal/mol) |
| --- | --- |
| C#C[C@H]1C[C@H](NC(C)=O)N1C#N | 0.0 |
| C#C[C@H]1C[C@@H](NC(C)=O)N1C#N | 0.2 |

C4H6FNO4 (±0.5 kcal/mol):

| isomer | enthalpy above the lowest of these (kcal/mol) |
| --- | --- |
| N[C@H](C(=O)O)C(=O)OCF | 0.0 |
| CC(=O)ON[C@H](F)C(=O)O | 31.8 |
| COC(=O)[C@H](NF)C(=O)O | 49.4 |
| COC(=O)[C@H](F)C[N+](=O)[O-] | 76.9 |
| O=C(CCF)[C@H](O)[N+](=O)[O-] | 82.4 |

C8H14O4S (±0.2 kcal/mol):

| isomer | enthalpy above the lowest of these (kcal/mol) |
| --- | --- |
| CS(=O)(=O)[C@H]1CCCC[C@@H]1C(=O)O | 0.0 |
| CS(=O)(=O)[C@H]1CCCC[C@H]1C(=O)O | 1.3 |

C13H20N2O4S (±0.9 kcal/mol):

| isomer | enthalpy above the lowest of these (kcal/mol) |
| --- | --- |
| O=S(=O)(N[C@H]1CC[C@H](CO)[C@@H](CO)C1)c1ccccn1 | 0.0 |
| NS(=O)(=O)c1ccc(N[C@H]2CCC[C@H]3COCC[C@@H]32)o1 | 11.5 |
| CS[C@]1(NC(C)=O)CCOC[C@H]1OCc1cc(C)on1 | 28.7 |
| CCCc1nnoc1C(=O)C[C@H]1O[C@H](O)CC[C@@H]1SC | 29.3 |

C19H22N4O (±0.3 kcal/mol):

| isomer | enthalpy above the lowest of these (kcal/mol) |
| --- | --- |
| Cc1ncccc1C[C@H](NCc1ccccc1)[C@@H](O)n1ccnc1 | 0.0 |
| Cc1ncccc1C[C@H](NCc1ccccc1)[C@H](O)n1ccnc1 | 0.3 |

C6H10O5 (±0.5 kcal/mol):

| isomer | enthalpy above the lowest of these (kcal/mol) |
| --- | --- |
| CC(=O)O[C@H](CO)CC(=O)O | 0.0 |
| CC(=O)OC[C@H](O)OC(C)=O | 1.2 |
| COC(=O)C[C@H](O)OC(C)=O | 2.2 |
| COC(=O)C[C@H](CO)C(=O)O | 3.0 |
| COC[C@H](CC(=O)O)C(=O)O | 3.7 |
| CC(=O)OCOCOC(C)=O | 13.1 |
| CO[C@H](O)CC(=O)CC(=O)O | 14.8 |
| COC[C@H](C(=O)O)C(=O)OC | 17.9 |
| COC[C@H](O)C(=O)CC(=O)O | 24.0 |
| COC(=O)COCC(=O)OC | 28.6 |
| CC(=O)COCOCC(=O)O | 29.2 |
| O=C(O)COCOC[C@H]1CO1 | 56.4 |

C4H5F2N3S (±0.5 kcal/mol):

| isomer | enthalpy above the lowest of these (kcal/mol) |
| --- | --- |
| FC(F)CNc1ncsn1 | 0.0 |
| CNc1nsc(C(F)F)n1 | 4.1 |
| N[C@H](c1cnsn1)C(F)F | 5.5 |
| CNC(F)(F)c1nncs1 | 19.5 |
| NNC(F)(F)c1ccsn1 | 22.4 |
| NNc1nc(C(F)F)cs1 | 24.8 |

C9H16N2O2 (±0.2 kcal/mol):

| isomer | enthalpy above the lowest of these (kcal/mol) |
| --- | --- |
| C=C[C@H](N/C=C/C(C)(C)C)[N+](=O)[O-] | 0.0 |
| C=C[C@H](N/C=C\C(C)(C)C)[N+](=O)[O-] | 3.2 |